Computed bond strengths (isolated molecules, 298.15 K, machine-learned potential, ±1.8 kJ/mol)

**BrCC#CCBr**

{"bond": "C-C", "radicals_formed": "[CH2]Br + [C]#CCBr", "bond_dissociation_enthalpy_kj_per_mol": 512.9}
{"bond": "C-H", "radicals_formed": "Br[CH]C#CCBr + [H]", "bond_dissociation_enthalpy_kj_per_mol": 366.3}
{"bond": "C-Br", "radicals_formed": "[Br] + [CH2]C#CCBr", "bond_dissociation_enthalpy_kj_per_mol": 234.4}

**CSCCC[N+](=O)[O-]**

{"bond": "C-H", "radicals_formed": "CSC[CH]C[N+](=O)[O-] + [H]", "bond_dissociation_enthalpy_kj_per_mol": 408.5}
{"bond": "C-H", "radicals_formed": "CSCC[CH][N+](=O)[O-] + [H]", "bond_dissociation_enthalpy_kj_per_mol": 403.2}
{"bond": "C-H", "radicals_formed": "[CH2]SCCC[N+](=O)[O-] + [H]", "bond_dissociation_enthalpy_kj_per_mol": 390.8}
{"bond": "C-H", "radicals_formed": "CS[CH]CC[N+](=O)[O-] + [H]", "bond_dissociation_enthalpy_kj_per_mol": 385.7}
{"bond": "C-C", "radicals_formed": "[CH2]CSC + [CH2][N+](=O)[O-]", "bond_dissociation_enthalpy_kj_per_mol": 375.4}
{"bond": "C-C", "radicals_formed": "[CH2]SC + [CH2]C[N+](=O)[O-]", "bond_dissociation_enthalpy_kj_per_mol": 347.4}
{"bond": "C-S", "radicals_formed": "[CH3] + O=[N+]([O-])CCC[S]", "bond_dissociation_enthalpy_kj_per_mol": 307.4}
{"bond": "C-S", "radicals_formed": "C[S] + [CH2]CC[N+](=O)[O-]", "bond_dissociation_enthalpy_kj_per_mol": 305.5}
{"bond": "C-N", "radicals_formed": "[CH2]CCSC + O=[N+][O-]", "bond_dissociation_enthalpy_kj_per_mol": 259.7}

**BrC1C=CC1**

{"bond": "C-H", "radicals_formed": "BrC1[C]=CC1 + [H]", "bond_dissociation_enthalpy_kj_per_mol": 476.2}
{"bond": "C-H", "radicals_formed": "BrC1C=[C]C1 + [H]", "bond_dissociation_enthalpy_kj_per_mol": 469.3}
{"bond": "C-H", "radicals_formed": "Br[C]1C=CC1 + [H]", "bond_dissociation_enthalpy_kj_per_mol": 381.2}
{"bond": "C-H", "radicals_formed": "BrC1[CH]C=C1 + [H]", "bond_dissociation_enthalpy_kj_per_mol": 381.2}
{"bond": "C-Br", "radicals_formed": "[Br] + [CH]1C=CC1", "bond_dissociation_enthalpy_kj_per_mol": 262.4}

**OCC(Br)CF**

{"bond": "C-F", "radicals_formed": "[CH2]C(Br)CO + [F]", "bond_dissociation_enthalpy_kj_per_mol": 458.0}
{"bond": "O-H", "radicals_formed": "[O]CC(Br)CF + [H]", "bond_dissociation_enthalpy_kj_per_mol": 448.1}
{"bond": "C-H", "radicals_formed": "OC[C](Br)CF + [H]", "bond_dissociation_enthalpy_kj_per_mol": 418.4}
{"bond": "C-H", "radicals_formed": "OCC(Br)[CH]F + [H]", "bond_dissociation_enthalpy_kj_per_mol": 408.9}
{"bond": "C-O", "radicals_formed": "[OH] + [CH2]C(Br)CF", "bond_dissociation_enthalpy_kj_per_mol": 390.9}
{"bond": "C-H", "radicals_formed": "O[CH]C(Br)CF + [H]", "bond_dissociation_enthalpy_kj_per_mol": 388.7}
{"bond": "C-C", "radicals_formed": "OC[CH]Br + [CH2]F", "bond_dissociation_enthalpy_kj_per_mol": 385.1}
{"bond": "C-C", "radicals_formed": "[CH2]O + FC[CH]Br", "bond_dissociation_enthalpy_kj_per_mol": 368.9}
{"bond": "C-Br", "radicals_formed": "OC[CH]CF + [Br]", "bond_dissociation_enthalpy_kj_per_mol": 302.3}

**CC1CC(CN)CO1**

{"bond": "C-H", "radicals_formed": "[CH2]C1CC(CN)CO1 + [H]", "bond_dissociation_enthalpy_kj_per_mol": 432.4}
{"bond": "N-H", "radicals_formed": "CC1CC(C[NH])CO1 + [H]", "bond_dissociation_enthalpy_kj_per_mol": 419.4}
{"bond": "C-H", "radicals_formed": "CC1[CH]C(CN)CO1 + [H]", "bond_dissociation_enthalpy_kj_per_mol": 412.7}
{"bond": "C-H", "radicals_formed": "CC1C[C](CN)CO1 + [H]", "bond_dissociation_enthalpy_kj_per_mol": 406.5}
{"bond": "C-H", "radicals_formed": "CC1CC(CN)[CH]O1 + [H]", "bond_dissociation_enthalpy_kj_per_mol": 391.5}
{"bond": "C-H", "radicals_formed": "C[C]1CC(CN)CO1 + [H]", "bond_dissociation_enthalpy_kj_per_mol": 389.3}
{"bond": "C-H", "radicals_formed": "CC1CC([CH]N)CO1 + [H]", "bond_dissociation_enthalpy_kj_per_mol": 382.2}
{"bond": "C-C", "radicals_formed": "[CH3] + NCC1C[CH]OC1", "bond_dissociation_enthalpy_kj_per_mol": 362.0}
{"bond": "C-N", "radicals_formed": "[CH2]C1COC(C)C1 + [NH2]", "bond_dissociation_enthalpy_kj_per_mol": 359.9}
{"bond": "C-C", "radicals_formed": "CC1C[CH]CO1 + [CH2]N", "bond_dissociation_enthalpy_kj_per_mol": 337.5}

**CP(C)CP**

{"bond": "C-H", "radicals_formed": "[CH2]P(C)CP + [H]", "bond_dissociation_enthalpy_kj_per_mol": 408.1}
{"bond": "C-H", "radicals_formed": "CP(C)[CH]P + [H]", "bond_dissociation_enthalpy_kj_per_mol": 388.4}
{"bond": "P-H", "radicals_formed": "CP(C)C[PH] + [H]", "bond_dissociation_enthalpy_kj_per_mol": 338.4}
{"bond": "C-P", "radicals_formed": "[CH3] + C[P]CP", "bond_dissociation_enthalpy_kj_per_mol": 308.0}
{"bond": "C-P", "radicals_formed": "C[P]C + [CH2]P", "bond_dissociation_enthalpy_kj_per_mol": 293.3}
{"bond": "C-P", "radicals_formed": "[CH2]P(C)C + [PH2]", "bond_dissociation_enthalpy_kj_per_mol": 280.2}

**C=C(C)C=C(N)C1CC1**

{"bond": "C-C", "radicals_formed": "C=[C]C + [CH]=C(N)C1CC1", "bond_dissociation_enthalpy_kj_per_mol": 478.3}
{"bond": "C-H", "radicals_formed": "[CH]=C(C)C=C(N)C1CC1 + [H]", "bond_dissociation_enthalpy_kj_per_mol": 458.4}
{"bond": "C-H", "radicals_formed": "C=C(C)C=C(N)C1[CH]C1 + [H]", "bond_dissociation_enthalpy_kj_per_mol": 455.5}
{"bond": "C-C", "radicals_formed": "C=C(C)C=[C]N + [CH]1CC1", "bond_dissociation_enthalpy_kj_per_mol": 445.8}
{"bond": "C-H", "radicals_formed": "C=C(C)[C]=C(N)C1CC1 + [H]", "bond_dissociation_enthalpy_kj_per_mol": 438.8}
{"bond": "C-N", "radicals_formed": "C=C(C)C=[C]C1CC1 + [NH2]", "bond_dissociation_enthalpy_kj_per_mol": 412.5}
{"bond": "C-H", "radicals_formed": "C=C(C)C=C(N)[C]1CC1 + [H]", "bond_dissociation_enthalpy_kj_per_mol": 394.5}
{"bond": "C-H", "radicals_formed": "[CH2]C(=C)C=C(N)C1CC1 + [H]", "bond_dissociation_enthalpy_kj_per_mol": 373.1}
{"bond": "C-C", "radicals_formed": "C=[C]C=C(N)C1CC1 + [CH3]", "bond_dissociation_enthalpy_kj_per_mol": 369.3}
{"bond": "N-H", "radicals_formed": "C=C(C)C=C([NH])C1CC1 + [H]", "bond_dissociation_enthalpy_kj_per_mol": 347.8}

**O=CC=COCB(O)O**

{"bond": "B-O", "radicals_formed": "O=CC=COC[B]O + [OH]", "bond_dissociation_enthalpy_kj_per_mol": 633.3}
{"bond": "O-H", "radicals_formed": "[O]B(O)COC=CC=O + [H]", "bond_dissociation_enthalpy_kj_per_mol": 492.8}
{"bond": "C-H", "radicals_formed": "O=C[C]=COCB(O)O + [H]", "bond_dissociation_enthalpy_kj_per_mol": 478.2}
{"bond": "C-H", "radicals_formed": "O=CC=[C]OCB(O)O + [H]", "bond_dissociation_enthalpy_kj_per_mol": 450.9}
{"bond": "C-B", "radicals_formed": "[CH2]OC=CC=O + O[B]O", "bond_dissociation_enthalpy_kj_per_mol": 431.1}
{"bond": "C-C", "radicals_formed": "[CH]=O + [CH]=COCB(O)O", "bond_dissociation_enthalpy_kj_per_mol": 427.7}
{"bond": "C-O", "radicals_formed": "[CH]=CC=O + [O]CB(O)O", "bond_dissociation_enthalpy_kj_per_mol": 427.3}
{"bond": "C-H", "radicals_formed": "O=CC=CO[CH]B(O)O + [H]", "bond_dissociation_enthalpy_kj_per_mol": 384.1}
{"bond": "C-H", "radicals_formed": "O=[C]C=COCB(O)O + [H]", "bond_dissociation_enthalpy_kj_per_mol": 375.0}
{"bond": "C-O", "radicals_formed": "[O]C=CC=O + [CH2]B(O)O", "bond_dissociation_enthalpy_kj_per_mol": 267.2}